Calculated positions (Å), molecules relaxed and distorted. Atoms in the order of the SMILES, hydrogens last

C[C@@H]1CCC1=O

45.4 kJ/mol higher:
atom x y z
C1 1.741 -0.515 -0.034
C2 0.458 0.205 -0.385
C3 -0.430 0.813 0.737
C4 -1.697 0.192 0.091
C5 -0.752 -0.653 -0.760
O6 -0.863 -1.597 -1.320
H7 2.504 0.185 0.304
H8 2.126 -1.053 -0.899
H9 1.567 -1.240 0.761
H10 0.621 0.939 -1.178
H11 -0.416 1.895 0.831
H12 -0.207 0.362 1.702
H13 -2.392 -0.353 0.724
H14 -2.249 0.900 -0.527

Relaxed:
atom x y z
C1 1.741 -0.515 -0.034
C2 0.458 0.205 -0.385
C3 -0.430 0.813 0.737
C4 -1.697 0.192 0.091
C5 -0.752 -0.653 -0.760
O6 -0.873 -1.679 -1.369
H7 2.504 0.185 0.304
H8 2.126 -1.053 -0.899
H9 1.567 -1.240 0.761
H10 0.621 0.939 -1.178
H11 -0.416 1.895 0.831
H12 -0.207 0.362 1.702
H13 -2.392 -0.353 0.724
H14 -2.249 0.900 -0.527

C#CC[C@@](N)(O)CN

105.7 kJ/mol higher:
atom x y z
C1 2.587 -0.731 1.571
C2 1.644 -1.062 0.792
C3 0.681 -1.364 -0.145
C4 -0.185 -0.215 -0.608
N5 0.582 0.765 -1.219
O6 -1.176 -0.618 -1.539
C7 -0.971 0.414 0.671
N8 -1.714 1.633 0.166
H9 3.366 -0.430 2.282
H10 1.049 -1.815 -0.988
H11 -0.088 -2.164 0.293
H12 1.514 0.892 -0.773
H13 0.135 1.689 -1.182
H14 -0.763 -0.540 -2.349
H15 -1.641 -0.405 1.060
H16 -0.321 0.675 1.402
H17 -2.080 2.048 0.987
H18 -2.505 1.361 -0.430

Relaxed:
atom x y z
C1 2.561 -0.740 1.574
C2 1.685 -1.056 0.809
C3 0.622 -1.389 -0.137
C4 -0.220 -0.179 -0.557
N5 0.615 0.789 -1.228
O6 -1.210 -0.622 -1.476
C7 -0.998 0.392 0.625
N8 -1.724 1.577 0.187
H9 3.335 -0.478 2.252
H10 1.059 -1.820 -1.039
H11 -0.044 -2.135 0.294
H12 1.509 0.866 -0.760
H13 0.158 1.692 -1.173
H14 -0.805 -0.535 -2.343
H15 -1.642 -0.400 1.022
H16 -0.290 0.678 1.402
H17 -2.130 2.060 0.974
H18 -2.480 1.301 -0.426

C[C@@H](CC=O)CCCl

Relaxed:
atom x y z
C1 -0.378 -0.323 1.932
C2 -0.607 -0.010 0.457
C3 0.009 1.331 0.065
C4 1.506 1.443 0.099
O5 2.277 0.547 0.347
C6 -0.141 -1.183 -0.406
C7 -0.165 -0.944 -1.899
Cl8 -1.797 -0.473 -2.481
H9 -0.881 -1.250 2.208
H10 0.684 -0.439 2.143
H11 -0.771 0.471 2.567
H12 -1.683 0.101 0.298
H13 -0.375 2.123 0.716
H14 -0.301 1.630 -0.943
H15 1.894 2.453 -0.138
H16 -0.765 -2.048 -0.175
H17 0.888 -1.440 -0.144
H18 0.102 -1.842 -2.447
H19 0.505 -0.142 -2.199

72.1 kJ/mol higher:
atom x y z
C1 -0.385 -0.288 1.946
C2 -0.645 0.024 0.492
C3 -0.030 1.288 0.039
C4 1.483 1.494 0.045
O5 2.249 0.570 0.340
C6 -0.118 -1.192 -0.403
C7 -0.158 -0.938 -1.929
Cl8 -1.837 -0.363 -2.477
H9 -0.901 -1.219 2.219
H10 0.675 -0.438 2.155
H11 -0.811 0.398 2.624
H12 -1.694 0.098 0.317
H13 -0.405 2.192 0.745
H14 -0.315 1.638 -0.959
H15 1.930 2.483 -0.101
H16 -0.740 -2.127 -0.187
H17 0.872 -1.435 -0.129
H18 0.115 -1.860 -2.469
H19 0.445 -0.183 -2.201

N#Cc1ccc(B(O)O)s1

520.0 kJ/mol higher:
atom x y z
N1 -3.535 2.422 -1.646
C2 -2.816 1.751 -1.228
C3 -1.817 0.853 -0.849
C4 -1.850 -0.434 -0.577
C5 -0.520 -1.114 -0.093
C6 0.381 0.107 0.118
B7 1.826 -0.298 0.830
O8 2.640 0.908 1.097
O9 2.152 -1.422 0.991
S10 -0.313 1.448 -0.198
H11 -2.569 -1.058 -1.012
H12 -0.322 -2.027 0.105
H13 3.336 0.777 1.432
H14 3.097 -1.596 1.413

Relaxed:
atom x y z
N1 -3.600 2.346 -1.693
C2 -2.754 1.668 -1.284
C3 -1.714 0.841 -0.783
C4 -1.735 -0.530 -0.664
C5 -0.529 -1.024 -0.125
C6 0.391 -0.038 0.160
B7 1.811 -0.212 0.762
O8 2.559 0.912 0.945
O9 2.201 -1.482 1.064
S10 -0.231 1.508 -0.238
H11 -2.581 -1.132 -0.954
H12 -0.328 -2.069 0.055
H13 3.428 0.782 1.326
H14 3.082 -1.569 1.428